**Computed bond dissociation enthalpy by substituent (gas phase, 298.15 K, ±2 kJ/mol)**

substituent: molecule, product, bond dissociation enthalpy (kJ/mol)
- chloro: CN(C)COC(=O)CCl, CN(C)C[O] + O=[C]CCl, 410.1
- methylthio: CSCC(=O)OCN(C)C, CSC[C]=O + CN(C)C[O], 415.4
- tert-butyl: CN(C)COC(=O)CC(C)(C)C, CN(C)C[O] + CC(C)(C)C[C]=O, 415.4
- H: CC(=O)OCN(C)C, C[C]=O + CN(C)C[O], 415.5
- ethynyl: C#CCC(=O)OCN(C)C, C#CC[C]=O + CN(C)C[O], 416.7
- cyclopropyl: CN(C)COC(=O)CC1CC1, CN(C)C[O] + O=[C]CC1CC1, 417.2
- hydroperoxy: CN(C)COC(=O)COO, CN(C)C[O] + O=[C]COO, 421.0
- hydroxymethyl: CN(C)COC(=O)CCO, CN(C)C[O] + O=[C]CCO, 422.2
- 4-pyridyl: CN(C)COC(=O)Cc1ccncc1, CN(C)C[O] + O=[C]Cc1ccncc1, 423.4
- carbamoyl: CN(C)COC(=O)CC(N)=O, CN(C)C[O] + NC(=O)C[C]=O, 424.4
- hydroxy: CN(C)COC(=O)CO, CN(C)C[O] + O=[C]CO, 424.4
- dimethoxyphosphoryl: COP(=O)(CC(=O)OCN(C)C)OC, COP(=O)(C[C]=O)OC + CN(C)C[O], 427.0

- carbamoyl: NC(=O)c1cnc(O)nc1, NC(=O)c1[c]nc(O)nc1 + [H], 437.5
- dimethylamino: CN(C)c1cnc(O)nc1, CN(C)c1[c]nc(O)nc1 + [H], 440.5
- acetamido: CC(=O)Nc1cnc(O)nc1, CC(=O)Nc1[c]nc(O)nc1 + [H], 442.4
- amino: Nc1cnc(O)nc1, Nc1[c]nc(O)nc1 + [H], 444.9
- H: Oc1ncccn1, Oc1n[c]ccn1 + [H], 447.7
- aminomethyl: NCc1cnc(O)nc1, NCc1[c]nc(O)nc1 + [H], 448.9
- trifluoromethyl: Oc1ncc(C(F)(F)F)cn1, Oc1n[c]c(C(F)(F)F)cn1 + [H], 451.1
- fluoro: Oc1ncc(F)cn1, Oc1n[c]c(F)cn1 + [H], 451.6
- ethynyl: C#Cc1cnc(O)nc1, C#Cc1[c]nc(O)nc1 + [H], 452.1
- methylsulfonyl: CS(=O)(=O)c1cnc(O)nc1, CS(=O)(=O)c1[c]nc(O)nc1 + [H], 452.9
- chloro: Oc1ncc(Cl)cn1, Oc1n[c]c(Cl)cn1 + [H], 453.1
- nitro: O=[N+]([O-])c1cnc(O)nc1, O=[N+]([O-])c1[c]nc(O)nc1 + [H], 457.6